Geometry of F/C=C\C=C\Br, C4H4BrF, computed (isolated molecules, Å, at the energy minimum)

Rotational constants (GHz): 10.382, 0.679, 0.637

10
C4H4BrF
C -0.197 1.583 -1.014
C 0.277 0.747 -0.092
Br -0.302 -3.166 1.298
H 1.070 1.120 0.542
C -0.206 -0.607 0.097
F -1.180 1.218 -1.850
H 1.093 -1.119 1.712
H -0.998 -0.961 -0.548
H 0.141 2.593 -1.181
C 0.303 -1.409 1.036